**Computed heats of reaction (gas phase, 298.15 K, from a machine-learned potential, ±1.2 kcal/mol)**

| reaction | reaction enthalpy (kcal/mol) |
| --- | --- |
| CC(C)(S)C12NCNC13CCNC3CN2 + C ⇌ CC + CC(S)C12NCNC13CCNC3CN2 | 1.9 |
| CC(C)(SC1CCc2cnccc2C1C(F)F)c1nncs1 + ClCl ⇌ CC(C)(SC1CCc2cnccc2C1C(F)F)c1nnc(Cl)s1 + Cl | -24.1 |
| CC(C)(c1ccc(CC(F)(F)F)[nH]1)c1nnnn1C#C[Si](C)(C)C + C ⇌ CC(C)c1ccc(CC(F)(F)F)[nH]1 + Cc1nnnn1C#C[Si](C)(C)C | 5.8 |